**Tautomers (computed, gas phase, 298.15 K, machine-learned potential, ±0.5 kcal/mol)**

{"tautomer_a": "C=CCN(C)C(O)=CC(F)(F)F", "tautomer_b": "C=CCN(C)C(=O)CC(F)(F)F", "delta_h_a_to_b_kcal_per_mol": -19.3, "delta_g_a_to_b_kcal_per_mol": -19.8}
{"tautomer_a": "C=CCN(C)C(O)=CC1CC1", "tautomer_b": "C=CCN(C)C(=O)CC1CC1", "delta_h_a_to_b_kcal_per_mol": -21.7, "delta_g_a_to_b_kcal_per_mol": -22.1}
{"tautomer_a": "C=CCN(C)C(O)=CC=O", "tautomer_b": "C=CCN(C)C(=O)CC=O", "delta_h_a_to_b_kcal_per_mol": -1.1, "delta_g_a_to_b_kcal_per_mol": -2.4}
{"tautomer_a": "C=CCN(C)C(=O)C=CO", "tautomer_b": "C=CCN(C)C(=O)CC=O", "delta_h_a_to_b_kcal_per_mol": 3.3, "delta_g_a_to_b_kcal_per_mol": 2.3}
{"tautomer_a": "C=CCN(C)C(O)=CCC", "tautomer_b": "C=CCN(C)C(=O)CCC", "delta_h_a_to_b_kcal_per_mol": -24.7, "delta_g_a_to_b_kcal_per_mol": -25.0}
{"tautomer_a": "C=CCN(C)C(O)=CCN", "tautomer_b": "C=CCN(C)C(=O)CCN", "delta_h_a_to_b_kcal_per_mol": -20.5, "delta_g_a_to_b_kcal_per_mol": -21.0}
{"tautomer_a": "C=CCN(C)C(O)=CCc1ccccc1", "tautomer_b": "C=CCN(C)C(=O)CCc1ccccc1", "delta_h_a_to_b_kcal_per_mol": -25.2, "delta_g_a_to_b_kcal_per_mol": -25.7}
{"tautomer_a": "C=CCN(C)C(O)=CF", "tautomer_b": "C=CCN(C)C(=O)CF", "delta_h_a_to_b_kcal_per_mol": -23.9, "delta_g_a_to_b_kcal_per_mol": -24.5}
{"tautomer_a": "C=CCN(C)C(=O)COC(=C)O", "tautomer_b": "C=CCN(C)C(=O)COC(C)=O", "delta_h_a_to_b_kcal_per_mol": -25.4, "delta_g_a_to_b_kcal_per_mol": -26.4}
{"tautomer_a": "C=CCN(C)C(O)=COC(=C)O", "tautomer_b": "C=CCN(C)C(=O)COC(C)=O", "delta_h_a_to_b_kcal_per_mol": -50.0, "delta_g_a_to_b_kcal_per_mol": -50.5}
{"tautomer_a": "C=CCN(C)C(O)=COC(C)=O", "tautomer_b": "C=CCN(C)C(=O)COC(C)=O", "delta_h_a_to_b_kcal_per_mol": -23.4, "delta_g_a_to_b_kcal_per_mol": -23.0}
{"tautomer_a": "C=CCN(C)C(O)=CSC", "tautomer_b": "C=CCN(C)C(=O)CSC", "delta_h_a_to_b_kcal_per_mol": -19.0, "delta_g_a_to_b_kcal_per_mol": -19.0}
{"tautomer_a": "C=CCN(C)C(O)=Cc1ccccc1", "tautomer_b": "C=CCN(C)C(=O)Cc1ccccc1", "delta_h_a_to_b_kcal_per_mol": -20.8, "delta_g_a_to_b_kcal_per_mol": -21.5}
{"tautomer_a": "C=CCN(C)C(=C)O", "tautomer_b": "C=CCN(C)C(C)=O", "delta_h_a_to_b_kcal_per_mol": -24.4, "delta_g_a_to_b_kcal_per_mol": -24.6}
{"tautomer_a": "CC#CC=C(O)N(C)C", "tautomer_b": "CC#CCC(=O)N(C)C", "delta_h_a_to_b_kcal_per_mol": -14.3, "delta_g_a_to_b_kcal_per_mol": -15.1}